Bonds broken and formed, calculated (gas phase, 298.15 K, bond dissociation enthalpies in kJ/mol, machine-learned potential, ±1.9 kJ/mol)

CC(C)CC(N)O + hydrogen ([H][H]) → CCCC(N)O + methane (C): ΔH -47.7 kJ/mol
  broken: C-C in CC(C)CC(N)O 365.9, H-H in hydrogen ([H][H]) 435.4
  formed: C-H in CCCC(N)O 411.0, C-H in methane (C) 438.0

CC(N)(O)B(O)O + ammonia (N) → NB(O)O + CC(N)O: ΔH -83.0 kJ/mol
  broken: B-C in CC(N)(O)B(O)O 399.2, N-H in ammonia (N) 448.6
  formed: B-N in NB(O)O 538.6, C-H in CC(N)O 392.2

CC(N)(O)C#N + hydrogen fluoride (F) → NF + CC(O)C#N: ΔH 246.1 kJ/mol
  broken: N-C in CC(N)(O)C#N 324.2, F-H in hydrogen fluoride (F) 570.3
  formed: N-F in NF 291.8, C-H in CC(O)C#N 356.6

CC(N)(O)CC#N + water (O) → CC(O)(O)CC#N + ammonia (N): ΔH 3.5 kJ/mol
  broken: C-N in CC(N)(O)CC#N 376.1, O-H in water (O) 496.4
  formed: C-O in CC(O)(O)CC#N 420.4, N-H in ammonia (N) 448.6